Torsional energies of Cc1ccc(CCC#N)cc1 (computed, gas phase, the rest relaxed at each angle, atoms numbered as in the SMILES, hydrogens last, ±0.1 kcal/mol)

| C5-C6-C7-C8 angle (degrees) | energy (kcal/mol) |
| --- | --- |
| 0 | 4.8 |
| 15 | 4.1 |
| 30 | 2.6 |
| 45 | 1.0 |
| 60 | 0.1 |
| 75 | 0.3 |
| 90 | 1.4 |
| 105 | 2.8 |
| 120 | 3.4 |
| 135 | 2.9 |
| 150 | 1.6 |
| 165 | 0.5 |
| 180 | 0.0 |
| 195 | 0.5 |
| 210 | 1.6 |
| 225 | 2.9 |
| 240 | 3.4 |
| 255 | 2.8 |
| 270 | 1.4 |
| 285 | 0.3 |
| 300 | 0.1 |
| 315 | 1.0 |
| 330 | 2.6 |
| 345 | 4.1 |